Computed heats of reaction (gas phase, 298.15 K, ±2 kJ/mol)

reaction: type | heat of reaction (kJ/mol)
CSCN=C=S + ClCl ⇌ CSC(Cl)N=C=S + Cl: chlorination of a saturated carbon | -111
C=Cc1cc(SC)no1 + [H][H] ⇌ CCc1cc(SC)no1: hydrogenation of the C=C bond | -120
NCC1CC(Br)CO1 + ClCl ⇌ NCC1CC(Cl)(Br)CO1 + Cl: chlorination of a saturated carbon | -113
C#CCC(N)CN + ClCl ⇌ C#CCC(N)(Cl)CN + Cl: chlorination of a saturated carbon | -156
CCC(=O)C(=O)CO + CO ⇌ CCC(O)(OC)C(=O)CO: addition of methanol to the carbonyl group | -51
Fc1ccncc1F + ClCl ⇌ Fc1cnc(Cl)cc1F + Cl: chlorination of the aromatic ring | -122